Isomers (computed, gas phase, 298.15 K)

**C7H11BrO2 (±0.2 kcal/mol)**

isomer	enthalpy above the lowest of these (kcal/mol)
CC(C)[C@H]1C(=O)OC[C@H]1Br	0.3
CC(C)[C@H]1C(=O)OC[C@@H]1Br	0.0

**C11H18N2O2S (±0.7 kcal/mol)**

isomer	enthalpy above the lowest of these (kcal/mol)
CC(C)(C)c1cc(S(C)(=O)=O)cc(CN)n1	21.9
NC(=O)[C@H]1S[C@@H]2CCC[C@H]2[C@]2(O)CCN[C@H]12	1.0
CC(C)(C)CNS(=O)(=O)c1cccc(N)c1	14.7
CC(=O)N[C@]12C[C@H](C(N)=O)[C@H]1CSC[C@@H]2C	0.0